## Tautomers, calculated (isolated molecules, 298.15 K, from a machine-learned potential, ±1.6 kJ/mol)

{"tautomer_a": "CC(=O)NC(C)CS", "tautomer_b": "CC(O)=NC(C)CS", "delta_h_a_to_b_kj_per_mol": 50, "delta_g_a_to_b_kj_per_mol": 51, "b_at_equilibrium": "<1"}
{"tautomer_a": "CC(=O)NC(C)CS", "tautomer_b": "C=C(O)NC(C)CS", "delta_h_a_to_b_kj_per_mol": 106, "delta_g_a_to_b_kj_per_mol": 109, "b_at_equilibrium": "<1"}
{"tautomer_a": "O=CCNC(=O)CCO", "tautomer_b": "OC=CNC(O)=CCO", "delta_h_a_to_b_kj_per_mol": 125, "delta_g_a_to_b_kj_per_mol": 121, "b_at_equilibrium": "<1"}
{"tautomer_a": "O=CCNC(=O)CCO", "tautomer_b": "O=C(CCO)NC=CO", "delta_h_a_to_b_kj_per_mol": 20, "delta_g_a_to_b_kj_per_mol": 21, "b_at_equilibrium": "<1"}
{"tautomer_a": "O=CCNC(=O)CCO", "tautomer_b": "OC=CN=C(O)CCO", "delta_h_a_to_b_kj_per_mol": 80, "delta_g_a_to_b_kj_per_mol": 78, "b_at_equilibrium": "<1"}
{"tautomer_a": "O=CCNC(=O)CCO", "tautomer_b": "O=CCN=C(O)CCO", "delta_h_a_to_b_kj_per_mol": 62, "delta_g_a_to_b_kj_per_mol": 62, "b_at_equilibrium": "<1"}
{"tautomer_a": "CC(N)C(=O)OCCN", "tautomer_b": "CC(=N)C(O)OCCN", "delta_h_a_to_b_kj_per_mol": 71, "delta_g_a_to_b_kj_per_mol": 71, "b_at_equilibrium": "<1"}
{"tautomer_a": "CC(N)C(=O)OCCN", "tautomer_b": "C=C(N)C(O)OCCN", "delta_h_a_to_b_kj_per_mol": 94, "delta_g_a_to_b_kj_per_mol": 96, "b_at_equilibrium": "<1"}
{"tautomer_a": "CC(N)C(=O)OCCN", "tautomer_b": "CC(N)=C(O)OCCN", "delta_h_a_to_b_kj_per_mol": 92, "delta_g_a_to_b_kj_per_mol": 97, "b_at_equilibrium": "<1"}
{"tautomer_a": "Sc1cncc(Br)c1", "tautomer_b": "S=C1C=NC=C(Br)C1", "delta_h_a_to_b_kj_per_mol": 110, "delta_g_a_to_b_kj_per_mol": 110, "b_at_equilibrium": "<1"}
{"tautomer_a": "O=C1CC(S)CN1O", "tautomer_b": "OC1=CC(S)CN1O", "delta_h_a_to_b_kj_per_mol": 85, "delta_g_a_to_b_kj_per_mol": 86, "b_at_equilibrium": "<1"}
{"tautomer_a": "CC(=O)OCC=CN", "tautomer_b": "C=C(O)OCC=CN", "delta_h_a_to_b_kj_per_mol": 120, "delta_g_a_to_b_kj_per_mol": 119, "b_at_equilibrium": "<1"}
{"tautomer_a": "CC(=O)OCC=CN", "tautomer_b": "CC(=O)OCCC=N", "delta_h_a_to_b_kj_per_mol": 5, "delta_g_a_to_b_kj_per_mol": 2, "b_at_equilibrium": 27}
{"tautomer_a": "CC(=O)OCC=CN", "tautomer_b": "C=C(O)OCCC=N", "delta_h_a_to_b_kj_per_mol": 106, "delta_g_a_to_b_kj_per_mol": 111, "b_at_equilibrium": "<1"}